Calculated positions (Å), a relaxed molecule. Atoms in no particular order

21
C6H13OP
H -1.627 1.601 -0.293
H 3.002 -0.550 1.204
H 1.833 0.631 1.830
H -0.329 -1.461 -2.200
C -0.764 1.594 -0.968
C -0.697 -0.740 1.894
C 2.072 -0.429 1.760
C 0.562 -0.296 -0.586
P 0.732 -1.359 0.920
H -2.017 0.662 -2.494
C -0.993 0.638 -2.124
H -1.444 -1.074 -0.890
H 2.224 -0.836 2.758
H -0.736 0.349 1.884
O 0.381 1.095 -0.278
H -0.317 0.873 -2.946
H -0.552 2.616 -1.275
C -0.611 -0.693 -1.484
H 1.503 -0.392 -1.139
H -0.589 -1.086 2.920
H -1.631 -1.145 1.507

Bonds of each atom but hydrogen, with their lengths:
C5: H1 1.096, C11 1.517, O15 1.427, H17 1.088
C6: P9 1.837, H14 1.090, H20 1.088, H21 1.089
C7: H2 1.090, H3 1.089, P9 1.835, H13 1.088
C8: P9 1.851, O15 1.436, C18 1.530, H19 1.096
P9: C6 1.837, C7 1.835, C8 1.851
C11: C5 1.517, H10 1.089, H16 1.090, C18 1.525
O15: C5 1.427, C8 1.436
C18: H4 1.087, C8 1.530, C11 1.525, H12 1.092

SMILES: CP(C)[C@H]1CCCO1

Atoms in the order of the SMILES: C7, P9, C6, C8, C18, C11, C5, O15